## Calculated bond dissociation enthalpies (gas phase, 298.15 K, machine-learned potential, ±2 kJ/mol)

### CPc1ccccc1

bond: radicals formed | bond dissociation enthalpy (kJ/mol)
C-H: CPc1cc[c]cc1 + hydrogen atom, [H] | 472
C-H: CPc1c[c]ccc1 + hydrogen atom, [H] | 470
C-H: CPc1[c]cccc1 + hydrogen atom, [H] | 468
C-H: [CH2]Pc1ccccc1 + hydrogen atom, [H] | 408
C-P: C[PH] + phenyl radical, [c]1ccccc1 | 352
P-H: C[P]c1ccccc1 + hydrogen atom, [H] | 320
C-P: methyl radical, [CH3] + [PH]c1ccccc1 | 286

### CC(=O)Nc1cc(OC(C)=O)ccn1

C-H: CC(=O)Nc1cc(OC(C)=O)[c]cn1 + hydrogen atom, [H] | 480
C-H: CC(=O)Nc1[c]c(OC(C)=O)ccn1 + hydrogen atom, [H] | 480
C-N: CC([NH])=O + CC(=O)Oc1c[c]ncc1 | 466
C-H: CC(=O)Nc1cc(OC(C)=O)c[c]n1 + hydrogen atom, [H] | 454
N-H: CC(=O)[N]c1cc(OC(C)=O)ccn1 + hydrogen atom, [H] | 440
C-O: CC(=O)Nc1c[c]ccn1 + CC([O])=O | 418
C-H: [CH2]C(=O)Oc1ccnc(NC(C)=O)c1 + hydrogen atom, [H] | 412
C-H: [CH2]C(=O)Nc1cc(OC(C)=O)ccn1 + hydrogen atom, [H] | 410
C-C: CC(=O)Nc1cc(O[C]=O)ccn1 + methyl radical, [CH3] | 390
C-C: methyl radical, [CH3] + CC(=O)Oc1ccnc(N[C]=O)c1 | 372
C-N: acetyl radical, C[C]=O + CC(=O)Oc1ccnc([NH])c1 | 368
C-O: CC(=O)Nc1cc([O])ccn1 + acetyl radical, C[C]=O | 345